Computed conformers (isolated molecules, atoms numbered as in the SMILES, hydrogens last, machine-learned potential, ±0.4 kJ/mol):

C=C(C)/C=C(\C)Oc1ccccc1:

conformer	shape	relative energy (kJ/mol)
1	C1-C2-C4-C5 43°; C4-C5-O7-C8 6°; C5-O7-C8-C9 -102°	0.0
2	C1-C2-C4-C5 44°; C4-C5-O7-C8 -115°; C5-O7-C8-C9 -161°	3.1
3	C1-C2-C4-C5 46°; C4-C5-O7-C8 120°; C5-O7-C8-C9 155°	3.7
4	C1-C2-C4-C5 -179°; C4-C5-O7-C8 -113°; C5-O7-C8-C9 -161°	4.1

Br[C@@H]1CC[C@H]2O[C@@H](OCc3ccncn3)SCC[C@@H]2N1:

conformer	shape	relative energy (kJ/mol)
1	O6-C7-O8-C9 65°; C7-O8-C9-C10 -76°; O8-C9-C10-C11 -47°; Br1 on C2 equatorial; O6 on C5 equatorial; C18 on C19 equatorial	0.0
2	O6-C7-O8-C9 62°; C7-O8-C9-C10 176°; O8-C9-C10-C11 -8°; Br1 on C2 equatorial; O6 on C5 equatorial; C18 on C19 equatorial	0.8
3	O6-C7-O8-C9 -64°; C7-O8-C9-C10 -169°; O8-C9-C10-C11 3°; Br1 on C2 equatorial; O6 on C5 equatorial; C18 on C19 equatorial	6.0
4	O6-C7-O8-C9 -178°; C7-O8-C9-C10 -105°; O8-C9-C10-C11 -17°; Br1 on C2 equatorial; O6 on C5 equatorial; C18 on C19 equatorial	13.3

C[C@@H](CF)OC(=O)Cc1cccs1:

conformer	shape	relative energy (kJ/mol)
1	C1-C2-C3-F4 -173°; C1-C2-O5-C6 81°; C2-O5-C6-O7 4°; O5-C6-C8-C9 78°; C6-C8-C9-C10 97°	0.0
2	C1-C2-C3-F4 52°; C1-C2-O5-C6 155°; C2-O5-C6-O7 5°; O5-C6-C8-C9 77°; C6-C8-C9-C10 103°	0.5
3	C1-C2-C3-F4 -174°; C1-C2-O5-C6 81°; C2-O5-C6-O7 1°; O5-C6-C8-C9 64°; C6-C8-C9-C10 -100°	1.1
4	C1-C2-C3-F4 52°; C1-C2-O5-C6 87°; C2-O5-C6-O7 -2°; O5-C6-C8-C9 -64°; C6-C8-C9-C10 99°	2.5

COC(=O)N1CC[C@@H](C2CC2)C1:

conformer	shape	relative energy (kJ/mol)
1	C1-O2-C3-O4 0°; O2-C3-N5-C6 -177°; C7-C8-C9-C10 -157°	0.0
2	C1-O2-C3-O4 1°; O2-C3-N5-C6 0°; C7-C8-C9-C10 -156°	0.2
3	C1-O2-C3-O4 0°; O2-C3-N5-C6 177°; C7-C8-C9-C10 -86°	1.4
4	C1-O2-C3-O4 0°; O2-C3-N5-C6 179°; C7-C8-C9-C10 90°	3.9
5	C1-O2-C3-O4 1°; O2-C3-N5-C6 -1°; C7-C8-C9-C10 75°	4.8

N#Cc1ccc(C(=O)C(=O)CO)cc1:

conformer	shape	relative energy (kJ/mol)
1	C5-C6-C7-O8 -170°; C6-C7-C9-O10 31°; C7-C9-C11-O12 180°; C9-C11-O12-H19 4°; hydrogen bond O12-H···O10 2.07 Å	0.0
2	C5-C6-C7-O8 -5°; C6-C7-C9-O10 -39°; C7-C9-C11-O12 -33°; C9-C11-O12-H19 69°; hydrogen bond O12-H···O8 2.22 Å	5.5

O=C1[C@@H](Cl)CC[C@H]1OC(F)(F)F:

conformer	shape	relative energy (kJ/mol)
1	C6-C7-O8-C9 -96°; C7-O8-C9-F10 -64°	0.0
2	C6-C7-O8-C9 -123°; C7-O8-C9-F10 60°	0.8
3	C6-C7-O8-C9 -152°; C7-O8-C9-F10 61°	7.1
4	C6-C7-O8-C9 47°; C7-O8-C9-F10 42°	7.3
5	C6-C7-O8-C9 55°; C7-O8-C9-F10 -74°	14.7